**Reaction thermochemistry, computed (isolated molecules, 298.15 K, ±2 kJ/mol)**

reaction: type, heat of reaction (kJ/mol)
- FCCCCCCl + chlorine (ClCl) → FCC(Cl)CCCCl + hydrogen chloride (Cl): chlorination of a saturated carbon, -127
- FCCCCCCl + methane (C) → CCCCCl + CCF: exchange of groups with methane, 10
- FCCCCCCl + chlorine (ClCl) → FC(Cl)CCCCCl + hydrogen chloride (Cl): chlorination of a saturated carbon, -132
- FCCCCCCl + methane (C) → CCCCl + CCCF: exchange of groups with methane, 10
- FCCCCCCl + water (O) → OCCCCCF + hydrogen chloride (Cl): exchange of chlorine for hydroxyl, 29
- FCCCCCCl → C=CCCCF + hydrogen chloride (Cl): loss of hydrogen chloride, 61